Computed enthalpies of isomers (isolated molecules, 298.15 K)

C19H30N4 (±1.4 kJ/mol):

| isomer | enthalpy above the lowest of these (kJ/mol) |
| --- | --- |
| c1nnc2c(n1)[C@@H]1CCCCCC[C@H]1C[C@@H](C[C@@H]1CCNC1)C2 | 0.0 |
| c1nnc2c(n1)[C@@H]1CCCCCC[C@@H]1C[C@H](C[C@H]1CCNC1)C2 | 12.3 |
| c1nnc2c(n1)[C@@H]1CCCCCC[C@@H]1C[C@H](C[C@@H]1CCNC1)C2 | 10.7 |
| c1nnc2c(n1)[C@@H]1CCCCCC[C@@H]1C[C@@H](C[C@@H]1CCNC1)C2 | 5.3 |

C3H9NSi (±0.6 kJ/mol):

| isomer | enthalpy above the lowest of these (kJ/mol) |
| --- | --- |
| C/N=C/C[SiH3] | 0.0 |
| C/N=C\C[SiH3] | 14.0 |